**Computed acidities (gas phase, 298.15 K, machine-learned potential, ±0.03 eV)**

**COC(=O)c1oc(OC(C)=O)cc1C(C)C**

ion formed,atom,deprotonation enthalpy (eV)
[CH2-]C(=O)Oc1cc(C(C)C)c(C(=O)OC)o1,C,15.250

**NCc1cccc(B(O)O)c1COC1CSC1**

ion formed,atom,deprotonation enthalpy (eV)
NCc1cccc(B([O-])O)c1COC1CSC1,O,15.594
[NH-]Cc1cccc(B(O)O)c1COC1CSC1,N,16.272